Isomers of C13H21BN4O5S (computed, isolated molecules, 298.15 K, machine-learned potential, ±0.015 eV)

isomer: enthalpy above the lowest of these (eV)
Nc1cn(CS[C@H]2C[C@H](O)CO2)cc1/N=C/[C@H]1OCCN1B(O)O: 0.000
Nc1cn(CS[C@H]2C[C@H](O)CO2)cc1/N=C\[C@@H]1OCCN1B(O)O: 0.232
Nc1cn(CS[C@H]2C[C@H](O)CO2)cc1/N=C/[C@@H]1OCCN1B(O)O: 0.085
Nc1cn(CS[C@H]2C[C@H](O)CO2)cc1/N=C\[C@H]1OCCN1B(O)O: 0.236